Bond strengths (computed, isolated molecules, 298.15 K, ±2 kJ/mol)

C=Cc1cncc(N)c1

| bond | radicals formed | bond dissociation enthalpy (kJ/mol) |
| --- | --- | --- |
| N-H | C=Cc1cncc([NH])c1 + hydrogen atom ([H]) | 382.7 |
| C-H | C=[C]c1cncc(N)c1 + hydrogen atom ([H]) | 432.9 |
| C-N | C=Cc1c[c]cnc1 + amino radical ([NH2]) | 436.0 |
| C-H | C=Cc1cn[c]c(N)c1 + hydrogen atom ([H]) | 445.9 |
| C-H | C=Cc1[c]ncc(N)c1 + hydrogen atom ([H]) | 449.5 |
| C-H | [CH]=Cc1cncc(N)c1 + hydrogen atom ([H]) | 464.0 |
| C-H | C=Cc1[c]c(N)cnc1 + hydrogen atom ([H]) | 469.9 |
| C-C | vinyl radical ([CH]=C) + Nc1c[c]cnc1 | 485.7 |

C#CCCc1cccc(C(F)(F)F)c1

| bond | radicals formed | bond dissociation enthalpy (kJ/mol) |
| --- | --- | --- |
| C-C | C#C[CH2] + [CH2]c1cccc(C(F)(F)F)c1 | 279.4 |
| C-H | C#CC[CH]c1cccc(C(F)(F)F)c1 + hydrogen atom ([H]) | 373.4 |
| C-H | C#C[CH]Cc1cccc(C(F)(F)F)c1 + hydrogen atom ([H]) | 374.4 |
| C-C | C#CC[CH2] + FC(F)(F)c1c[c]ccc1 | 436.8 |
| C-C | C#CCCc1c[c]ccc1 + F[C](F)F | 462.6 |
| C-H | C#CCCc1[c]ccc(C(F)(F)F)c1 + hydrogen atom ([H]) | 472.0 |
| C-H | C#CCCc1c[c]cc(C(F)(F)F)c1 + hydrogen atom ([H]) | 473.7 |
| C-H | C#CCCc1[c]c(C(F)(F)F)ccc1 + hydrogen atom ([H]) | 476.3 |
| C-H | C#CCCc1cc[c]c(C(F)(F)F)c1 + hydrogen atom ([H]) | 478.5 |
| C-F | C#CCCc1cccc([C](F)F)c1 + fluorine atom ([F]) | 499.4 |
| C-C | [C]#C + [CH2]Cc1cccc(C(F)(F)F)c1 | 524.9 |
| C-H | [C]#CCCc1cccc(C(F)(F)F)c1 + hydrogen atom ([H]) | 558.1 |

Cc1cccc(OP(=O)(O)O)c1

| bond | radicals formed | bond dissociation enthalpy (kJ/mol) |
| --- | --- | --- |
| C-H | [CH2]c1cccc(OP(=O)(O)O)c1 + hydrogen atom ([H]) | 375.6 |
| O-P | Cc1cccc([O])c1 + O=[P](O)O | 380.8 |
| C-C | methyl radical ([CH3]) + O=P(O)(O)Oc1c[c]ccc1 | 433.6 |
| C-O | Cc1c[c]ccc1 + [O]P(=O)(O)O | 446.0 |
| C-H | Cc1c[c]cc(OP(=O)(O)O)c1 + hydrogen atom ([H]) | 472.1 |
| C-H | Cc1[c]ccc(OP(=O)(O)O)c1 + hydrogen atom ([H]) | 474.2 |
| C-H | Cc1[c]c(OP(=O)(O)O)ccc1 + hydrogen atom ([H]) | 480.0 |
| O-H | Cc1cccc(OP([O])(=O)O)c1 + hydrogen atom ([H]) | 482.3 |
| C-H | Cc1cc[c]c(OP(=O)(O)O)c1 + hydrogen atom ([H]) | 482.3 |
| O-P | Cc1cccc(O[P](=O)O)c1 + hydroxyl radical ([OH]) | 515.3 |